## Computed conformers (isolated molecules, atoms numbered as in the SMILES, hydrogens last, machine-learned potential, ±0.4 kJ/mol)

### FC(F)(F)[C@H]1Cc2ncn(C#Cc3ccc(Br)cc3)c2C1

| conformer | shape | energy above the lowest (kJ/mol) |
| --- | --- | --- |
| 1 | F1-C2-C5-C6 59° | 0.0 |
| 2 | F1-C2-C5-C6 178° | 0.6 |

### CP(C)[C@H]1CC[C@H](CCO)C1

| conformer | shape | energy above the lowest (kJ/mol) |
| --- | --- | --- |
| 1 | C1-P2-C4-C5 170°; C6-C7-C8-C9 61°; C7-C8-C9-O10 61°; C8-C9-O10-H28 178° | 0.0 |
| 2 | C1-P2-C4-C5 68°; C6-C7-C8-C9 180°; C7-C8-C9-O10 -59°; C8-C9-O10-H28 -63° | 0.4 |
| 3 | C1-P2-C4-C5 168°; C6-C7-C8-C9 179°; C7-C8-C9-O10 -177°; C8-C9-O10-H28 -61° | 0.8 |
| 4 | C1-P2-C4-C5 167°; C6-C7-C8-C9 175°; C7-C8-C9-O10 74°; C8-C9-O10-H28 -63° | 2.4 |
| 5 | C1-P2-C4-C5 -178°; C6-C7-C8-C9 -179°; C7-C8-C9-O10 -58°; C8-C9-O10-H28 -64° | 2.8 |

### CP(C)[C@H]1CC[C@@H](CCO)C1

| conformer | shape | energy above the lowest (kJ/mol) |
| --- | --- | --- |
| 1 | C1-P2-C4-C5 172°; C6-C7-C8-C9 178°; C7-C8-C9-O10 60°; C8-C9-O10-H28 179° | 0.0 |
| 2 | C1-P2-C4-C5 71°; C6-C7-C8-C9 -63°; C7-C8-C9-O10 -59°; C8-C9-O10-H28 -62° | 0.8 |
| 3 | C1-P2-C4-C5 172°; C6-C7-C8-C9 -63°; C7-C8-C9-O10 -175°; C8-C9-O10-H28 -59° | 1.9 |
| 4 | C1-P2-C4-C5 174°; C6-C7-C8-C9 -173°; C7-C8-C9-O10 -69°; C8-C9-O10-H28 -176° | 2.9 |
| 5 | C1-P2-C4-C5 71°; C6-C7-C8-C9 -72°; C7-C8-C9-O10 64°; C8-C9-O10-H28 61° | 3.7 |

### C[C@H](F)Cc1ccc(C#N)cc1

| conformer | shape | energy above the lowest (kJ/mol) |
| --- | --- | --- |
| 1 | C1-C2-C4-C5 -178°; C2-C4-C5-C6 -81° | 0.0 |
| 2 | C1-C2-C4-C5 -67°; C2-C4-C5-C6 -76° | 0.2 |

### NC(=O)C[C@H](CO)OC(F)(F)F

| conformer | shape | energy above the lowest (kJ/mol) |
| --- | --- | --- |
| 1 | H13-N1-C2-O3 180°; N1-C2-C4-C5 -108°; C2-C4-C5-C6 -68°; C4-C5-C6-O7 77°; C5-C6-O7-H20 -69°; hydrogen bond O7-H···O3 1.88 Å | 0.0 |
| 2 | H13-N1-C2-O3 164°; N1-C2-C4-C5 99°; C2-C4-C5-C6 -57°; C4-C5-C6-O7 -51°; C5-C6-O7-H20 -73° | 1.7 |
| 3 | H13-N1-C2-O3 -7°; N1-C2-C4-C5 -135°; C2-C4-C5-C6 -173°; C4-C5-C6-O7 -58°; C5-C6-O7-H20 -73° | 3.4 |
| 4 | H13-N1-C2-O3 -2°; N1-C2-C4-C5 -106°; C2-C4-C5-C6 -62°; C4-C5-C6-O7 80°; C5-C6-O7-H20 -76°; hydrogen bond O7-H···O3 1.91 Å | 5.5 |
| 5 | H13-N1-C2-O3 3°; N1-C2-C4-C5 158°; C2-C4-C5-C6 -65°; C4-C5-C6-O7 -48°; C5-C6-O7-H20 -174° | 5.5 |

### F[C@H](O/C=C/c1ccc2c(c1)CCS2)n1ccnc1

| conformer | shape | energy above the lowest (kJ/mol) |
| --- | --- | --- |
| 1 | F1-C2-O3-C4 -64°; C2-O3-C4-C5 -173°; C4-C5-C6-C7 163°; F1-C2-N15-C16 164° | 0.0 |
| 2 | F1-C2-O3-C4 -65°; C2-O3-C4-C5 -177°; C4-C5-C6-C7 -19°; F1-C2-N15-C16 166° | 1.0 |
| 3 | F1-C2-O3-C4 -62°; C2-O3-C4-C5 -166°; C4-C5-C6-C7 -162°; F1-C2-N15-C16 162° | 1.1 |
| 4 | F1-C2-O3-C4 -64°; C2-O3-C4-C5 176°; C4-C5-C6-C7 -19°; F1-C2-N15-C16 172° | 1.2 |
| 5 | F1-C2-O3-C4 64°; C2-O3-C4-C5 153°; C4-C5-C6-C7 -22°; F1-C2-N15-C16 -92° | 1.7 |